Geometry, computed (gas phase, Å, at the energy minimum)

19
C5H11BrN2
H 1.267 -0.913 1.365
N 0.917 -0.139 1.917
H -2.013 -1.489 -0.549
H -1.953 0.782 0.433
H -0.385 -1.809 0.016
H -1.630 -0.417 1.689
H 1.191 0.941 -2.092
C 0.777 0.407 -1.246
N 0.667 1.228 -0.137
C -0.489 -0.355 -1.563
H -0.138 1.608 1.712
Br 2.299 -1.052 -1.084
H 1.730 0.366 2.243
H -0.292 -1.074 -2.353
C 0.073 0.723 1.111
C -1.059 -1.017 -0.317
H -1.206 0.381 -1.942
H 1.484 1.799 0.020
C -1.241 0.029 0.777
SMILES: N[C@@H]1CCC[C@H](Br)N1

22
C6H7N5O4
O 2.074 -2.386 -2.252
C -0.783 1.733 -0.084
H 0.559 0.965 -1.574
C 1.439 -1.303 -0.341
O 2.516 -0.263 -2.077
N 0.434 -1.398 2.154
N -3.007 0.943 0.447
H -2.973 1.634 1.173
H 1.934 -3.358 0.042
N 2.050 -1.316 -1.669
H -0.981 2.568 -0.758
C -1.911 0.718 -0.301
N 0.998 -2.482 1.659
N 0.322 -0.295 1.442
O -0.789 2.279 1.217
O -1.803 -0.185 -1.114
H 1.354 1.808 -0.256
C 0.549 1.113 -0.500
H -0.497 1.565 1.800
H -3.776 0.302 0.385
C 0.802 -0.194 0.190
C 1.489 -2.449 0.419
SMILES: NC(=O)[C@@H](O)Cc1nnncc1[N+](=O)[O-]

13
C3H5N3OS
S 2.026 -0.798 1.429
H -1.730 0.908 0.140
H -0.497 -1.702 -0.409
H 0.901 -1.124 -1.309
N 1.827 0.391 2.603
H -0.252 1.097 -1.595
H -1.120 -0.253 -2.333
C -0.815 0.183 -1.384
C 0.085 -0.812 -0.657
N 0.114 0.780 1.230
O -1.996 0.463 -0.671
C 0.649 -0.242 0.606
N 0.806 1.109 2.350
SMILES: OCCc1nnns1

29
C13H13NO2
H 3.793 -0.920 -1.209
H -3.258 2.028 2.554
C -0.363 -0.500 -2.332
H -2.639 -1.398 1.650
H 3.300 -1.841 0.227
N -2.897 1.088 2.538
C 2.954 0.304 0.343
C -1.111 -0.088 -1.086
H 3.909 0.474 0.840
H -1.933 2.708 0.664
C 0.965 0.286 2.120
C -2.364 0.703 1.303
H -0.589 -1.537 -2.576
H -1.525 -2.087 -0.434
H -3.567 0.439 2.916
H -0.606 0.141 -3.177
C 1.879 0.305 1.334
C 3.033 -1.018 -0.432
H 0.148 0.288 2.800
C -1.856 1.656 0.419
C 1.114 -0.367 -2.065
O 1.200 -2.469 -0.968
C -2.252 -0.648 0.972
C -1.236 1.261 -0.756
C 1.734 -1.391 -1.099
H 2.804 1.127 -0.354
H -0.835 2.013 -1.425
C -1.628 -1.035 -0.205
O 1.824 0.481 -2.559
SMILES: C#CCCC(=O)C(=O)Cc1ccc(N)cc1